## Geometry (computed, isolated molecules, Å, at the energy minimum)

### C=C(/C=C\C1CC1)CCl, C8H11Cl

20
C=C(/C=C\C1CC1)CCl C8H11Cl
C 0.7604 1.4024 1.3917
C 0.4970 0.1171 1.6563
C -0.6032 -0.6368 1.0388
C -0.9509 -0.6241 -0.2557
C -0.2740 0.0907 -1.3470
C -1.1129 0.8508 -2.3509
C -0.4440 -0.4258 -2.7533
C 1.3043 -0.6116 2.6829
Cl 2.2123 -1.9745 1.9467
H 1.5836 1.9126 1.8732
H 0.1471 1.9686 0.7058
H -1.1581 -1.2883 1.7053
H -1.8033 -1.2279 -0.5516
H 0.6863 0.5215 -1.1075
H -2.1830 0.8357 -2.2079
H -0.7144 1.7796 -2.7290
H 0.4109 -0.3696 -3.4087
H -1.0641 -1.3004 -2.8842
H 0.6693 -1.0577 3.4447
H 2.0367 0.0378 3.1507

Rotational constants (GHz): 2.504, 0.672, 0.604

### C=C(/C=C/C1CC1)Oc1ccccc1, C13H14O

28
C=C(/C=C/C1CC1)Oc1ccccc1 C13H14O
C -1.4640 1.8834 0.0161
C -0.8958 0.6858 -0.1822
C -1.5270 -0.3813 -0.9467
C -0.9778 -1.5842 -1.1551
C -1.6121 -2.6586 -1.9285
C -1.3678 -4.0913 -1.5168
C -0.7359 -3.5616 -2.7652
O 0.3351 0.3229 0.3049
C 1.0197 1.2617 1.0514
C 0.8728 1.2687 2.4308
C 1.6096 2.1746 3.1864
C 2.4787 3.0638 2.5626
C 2.6133 3.0457 1.1779
C 1.8819 2.1424 0.4143
H -2.4367 2.0684 -0.4106
H -0.9873 2.6665 0.5831
H -2.5014 -0.1463 -1.3564
H -0.0003 -1.7940 -0.7346
H -2.5906 -2.4345 -2.3302
H -0.7340 -4.2506 -0.6575
H -2.1884 -4.7847 -1.6150
H -1.1263 -3.8929 -3.7147
H 0.3251 -3.3625 -2.7500
H 0.1916 0.5686 2.8927
H 1.5059 2.1828 4.2620
H 3.0509 3.7650 3.1526
H 3.2903 3.7327 0.6907
H 1.9707 2.1092 -0.6621

Rotational constants (GHz): 1.855, 0.274, 0.266